Calculated forces (±0.009 eV/Å), one bond to hydrogen stretched or pressed. Atoms in the order of the SMILES, hydrogens last

molecule                       bond    relaxed length (Å)  length (Å)  force on H, away from its neighbour (eV/Å)  energy above the relaxed shape (eV)
CN(/C=C\C(F)(F)F)C[Si](C)(C)C  C9–H20  1.093               1.312       -3.782                                      0.510